Distorted molecules, calculated positions (Å) and forces (meV/Å, ±9). Atoms in the order of the SMILES, hydrogens last

CP(C)/C=C/C1CCC1

Energy above the relaxed shape: 1154 meV

| atom | x (Å) | y (Å) | z (Å) | Fx (meV/Å) | Fy (meV/Å) | Fz (meV/Å) |
| --- | --- | --- | --- | --- | --- | --- |
| C1 | 2.183 | -1.870 | -2.228 | -1610 | 1796 | -1580 |
| P2 | 1.148 | -0.214 | -2.362 | 1750 | -669 | 2380 |
| C3 | 2.624 | 1.005 | -2.285 | -4924 | 1099 | -2127 |
| C4 | 0.772 | -0.142 | -0.520 | -1997 | 500 | -2211 |
| C5 | -0.500 | 0.113 | -0.166 | -303 | -1240 | 2108 |
| C6 | -0.934 | 0.102 | 1.356 | -94 | 1326 | -2881 |
| C7 | -1.718 | 1.372 | 1.693 | -783 | 574 | 2423 |
| C8 | -2.665 | 0.507 | 2.597 | 1940 | -522 | 1611 |
| C9 | -2.177 | -0.688 | 1.812 | 568 | -1780 | -872 |
| H10 | 1.454 | -2.674 | -2.117 | 400 | -24 | 197 |
| H11 | 2.623 | -1.890 | -3.227 | 276 | -505 | 177 |
| H12 | 2.923 | -1.768 | -1.467 | 362 | -222 | 545 |
| H13 | 2.108 | 2.006 | -2.144 | 908 | -1051 | -221 |
| H14 | 3.026 | 0.927 | -3.258 | 972 | 282 | -895 |
| H15 | 3.240 | 0.796 | -1.525 | 2434 | -783 | 2663 |
| H16 | 1.479 | -0.319 | 0.244 | 1009 | -146 | 561 |
| H17 | -1.319 | 0.186 | -0.900 | 509 | 205 | 324 |
| H18 | -0.054 | 0.041 | 1.960 | 399 | -419 | 515 |
| H19 | -1.253 | 2.211 | 2.233 | 173 | -346 | -406 |
| H20 | -2.305 | 1.769 | 0.912 | -340 | 340 | -1311 |
| H21 | -3.729 | 0.646 | 2.687 | -180 | 349 | 49 |
| H22 | -2.154 | 0.375 | 3.599 | -967 | 629 | -701 |
| H23 | -2.818 | -0.787 | 0.924 | 151 | -505 | 183 |
| H24 | -1.956 | -1.686 | 2.301 | -655 | 1113 | -529 |

O=C(CC(F)(F)F)C1CC1

Energy above the relaxed shape: 3081 meV

| atom | x (Å) | y (Å) | z (Å) | Fx (meV/Å) | Fy (meV/Å) | Fz (meV/Å) |
| --- | --- | --- | --- | --- | --- | --- |
| O1 | 1.018 | 1.538 | -0.422 | -2964 | -1816 | -698 |
| C2 | 0.075 | 0.693 | -0.320 | 5456 | 1732 | 2381 |
| C3 | -0.957 | 0.506 | -1.353 | -1923 | 7571 | 4634 |
| C4 | -0.891 | -0.629 | -2.031 | -1433 | -7357 | -2212 |
| F5 | 0.239 | -0.904 | -2.538 | 3411 | 254 | -2169 |
| F6 | -1.811 | -0.729 | -2.984 | -628 | 161 | -584 |
| F7 | -1.070 | -1.704 | -1.219 | -1033 | -426 | 811 |
| C8 | 0.116 | -0.123 | 0.982 | -809 | 1743 | -3083 |
| C9 | 0.708 | 0.577 | 2.155 | -5594 | -11057 | 3850 |
| C10 | 1.391 | -0.671 | 1.479 | 2102 | 3592 | -2155 |
| H11 | -0.913 | 1.376 | -1.970 | 219 | 389 | -785 |
| H12 | -1.929 | 0.623 | -0.819 | 429 | -479 | -479 |
| H13 | -0.754 | -0.687 | 0.925 | -1391 | -1177 | 1330 |
| H14 | 0.007 | 0.191 | 3.179 | 2514 | 1752 | -2857 |
| H15 | 1.100 | 1.423 | 2.095 | 3155 | 7077 | -498 |
| H16 | 2.250 | -0.222 | 0.734 | -1795 | -1797 | 2200 |
| H17 | 1.398 | -1.661 | 1.876 | 285 | -166 | 315 |

CC(C)/C=C/C=C/C(F)F

Energy above the relaxed shape: 359 meV

| atom | x (Å) | y (Å) | z (Å) | Fx (meV/Å) | Fy (meV/Å) | Fz (meV/Å) |
| --- | --- | --- | --- | --- | --- | --- |
| C1 | -1.388 | -1.609 | 2.204 | 3 | -126 | -56 |
| C2 | -0.183 | -0.714 | 1.919 | 1073 | -5357 | -2255 |
| C3 | 1.071 | -1.283 | 2.581 | 41 | -100 | -53 |
| C4 | 0.025 | -0.567 | 0.445 | 37 | -163 | -73 |
| C5 | -0.028 | 0.593 | -0.221 | -16 | 28 | 27 |
| C6 | 0.174 | 0.705 | -1.654 | -2 | -15 | -6 |
| C7 | 0.114 | 1.865 | -2.317 | 9 | -12 | 0 |
| C8 | 0.320 | 1.988 | -3.785 | 21 | -7 | -13 |
| F9 | -0.760 | 2.600 | -4.354 | 1 | -4 | -1 |
| F10 | 0.447 | 0.772 | -4.375 | -11 | 12 | 13 |
| H11 | -1.223 | -2.608 | 1.798 | -29 | 16 | 15 |
| H12 | -2.294 | -1.206 | 1.754 | 6 | 5 | 2 |
| H13 | -1.549 | -1.706 | 3.278 | 3 | -1 | 6 |
| H14 | -0.354 | 0.159 | 2.282 | -1114 | 5654 | 2373 |
| H15 | 1.935 | -0.641 | 2.409 | -18 | -6 | 7 |
| H16 | 1.299 | -2.271 | 2.177 | 18 | 15 | 21 |
| H17 | 0.926 | -1.387 | 3.657 | -2 | 3 | -1 |
| H18 | 0.233 | -1.482 | -0.108 | -3 | 27 | -11 |
| H19 | -0.237 | 1.510 | 0.322 | 4 | 7 | -9 |
| H20 | 0.379 | -0.207 | -2.203 | -3 | 12 | 14 |
| H21 | -0.083 | 2.795 | -1.800 | -7 | 13 | -4 |
| H22 | 1.197 | 2.576 | -4.055 | -7 | -1 | 2 |

C=C[C@@H]1C[C@@H]1/C=C\C

Energy above the relaxed shape: 1865 meV

| atom | x (Å) | y (Å) | z (Å) | Fx (meV/Å) | Fy (meV/Å) | Fz (meV/Å) |
| --- | --- | --- | --- | --- | --- | --- |
| C1 | -1.705 | -0.208 | 2.560 | 410 | 6860 | 2016 |
| C2 | -0.787 | -0.774 | 1.933 | 3415 | -7504 | -3274 |
| C3 | 0.548 | -0.422 | 1.425 | 215 | 2073 | 249 |
| C4 | 0.896 | 1.056 | 1.211 | -6292 | -490 | -577 |
| C5 | 0.652 | 0.148 | -0.003 | 5232 | -437 | 3246 |
| C6 | -0.407 | 0.282 | -0.865 | -1792 | -539 | -3090 |
| C7 | -0.486 | 0.022 | -2.175 | 2897 | 469 | -1155 |
| C8 | 0.815 | -0.258 | -3.029 | -4556 | -1337 | -1634 |
| H9 | -1.455 | 0.873 | 2.810 | -836 | -1137 | -55 |
| H10 | -2.571 | -0.571 | 2.896 | -3048 | -1575 | 972 |
| H11 | -0.972 | -1.932 | 1.702 | 268 | 2244 | 375 |
| H12 | 1.417 | -1.008 | 1.775 | -871 | 13 | -393 |
| H13 | 0.004 | 1.785 | 1.398 | 1682 | -1394 | -238 |
| H14 | 1.766 | 1.446 | 1.507 | 3359 | 1096 | 563 |
| H15 | 1.652 | -0.144 | -0.322 | -481 | -55 | -896 |
| H16 | -1.305 | 0.499 | -0.431 | -2305 | 708 | 1314 |
| H17 | -1.382 | 0.179 | -2.768 | -13 | -139 | 404 |
| H18 | 0.956 | 0.506 | -3.784 | -261 | 125 | -252 |
| H19 | 0.601 | -1.253 | -3.563 | 668 | 1386 | 558 |
| H20 | 1.687 | -0.313 | -2.516 | 2311 | -366 | 1868 |